# Computed electron affinities of radicals (gas phase, 298.15 K, ±0.5 kcal/mol)

| radical | anion | electron affinity (kcal/mol) |
| --- | --- | --- |
| COC(=O)[C]1CCC(S(C)(=O)=O)C1 | COC(=O)[C-]1CCC(S(C)(=O)=O)C1 | 42.7 |
| COC(=O)C1CC[C](S(C)(=O)=O)C1 | COC(=O)C1CC[C-](S(C)(=O)=O)C1 | 40.7 |
| [CH2]S(=O)(=O)C1CCC(C(=O)OC)C1 | [CH2-]S(=O)(=O)C1CCC(C(=O)OC)C1 | 53.3 |
| [CH2]C(=O)C1CC(Br)C(=O)O1 | [CH2-]C(=O)C1CC(Br)C(=O)O1 | 60.4 |
| CC(=O)[C]1CC(Br)C(=O)O1 | CC(=O)[C-]1CC(Br)C(=O)O1 | 48.7 |
| CC(=O)C1C[C](Br)C(=O)O1 | CC(=O)C1C[C-](Br)C(=O)O1 | 54.9 |
| COP([O])(=O)OCC(=O)O | COP(=O)([O-])OCC(=O)O | 119.8 |